## Bonds broken and formed (calculated, gas phase, 298.15 K, bond dissociation enthalpies in kJ/mol, ±2 kJ/mol)

O=C(O)CC(O)C[N+](=O)[O-] + hydrogen, [H][H] → O=[NH+][O-] + CC(O)CC(=O)O: ΔH -34 kJ/mol
  broken: N-C in O=C(O)CC(O)C[N+](=O)[O-] 256, H-H in hydrogen, [H][H] 435
  formed: N-H in O=[NH+][O-] 294, C-H in CC(O)CC(=O)O 431